Calculated geometry and vibrations (isolated molecules, Å, at the energy minimum):

**O=CC[C@H](Cc1ccccc1)CC(F)(F)F, C12H13F3O**

Frequencies (harmonic, cm-1): 27, 32, 46, 60, 67, 120, 145, 163, 190, 218, 272, 316, 354, 376, 406, 412, 454, 509, 543, 549, 608, 628, 670, 712, 715, 745, 764, 810, 821, 863, 870, 896, 930, 961, 990, 990, 1007, 1011, 1019, 1050, 1084, 1110, 1126, 1151, 1172, 1185, 1199, 1210, 1238, 1268, 1285, 1299, 1325, 1332, 1358, 1381, 1392, 1408, 1421, 1429, 1459, 1486, 1489, 1503, 1534, 1632, 1654, 1778, 2928, 3030, 3039, 3045, 3073, 3076, 3109, 3135, 3165, 3171, 3187, 3195, 3208
Zero-point energy: 143.8 kcal/mol
Entropy at 298.15 K (vibrations below 60 cm^-1 counted as 60): 518.0 J/(mol K)
Rotational constants (GHz): 1.106, 0.266, 0.238

29
C12H13F3O
C -1.9100 -1.2135 0.8332
H 0.1265 -0.4776 -1.7874
H 0.4239 -4.2817 0.8986
C -0.5805 -0.1534 -1.0251
H -0.7728 2.3481 -1.9288
F 0.4897 4.4755 -1.8153
H -1.5093 0.1171 -1.5330
H 0.8189 -2.4608 -0.7234
C -0.0345 1.1090 -0.3350
C 2.4376 0.3786 -0.2114
H -1.4695 -4.1402 2.4853
C 0.5839 3.5324 -0.8709
H -0.8044 1.4632 0.3548
H 1.4818 1.6957 1.1125
C -2.1362 -2.2355 1.7471
H 0.9750 0.0387 1.2421
O 2.5160 0.1700 -1.3994
C -1.2949 -3.3437 1.7763
F 1.8554 3.5446 -0.4384
C -0.8439 -1.2803 -0.0655
C 1.2025 0.8251 0.5148
H -2.5720 -0.3564 0.8121
H -2.9695 -2.1700 2.4325
H 3.3217 0.2329 0.4351
C -0.0091 -2.3961 -0.0286
C -0.2312 -3.4219 0.8855
H 0.9153 1.8803 -2.1278
F -0.1774 3.9311 0.1600
C 0.1671 2.1888 -1.4001

**O=C/C=C/[C@H]1C[C@H]1c1ccccc1, C12H12O**

Frequencies (harmonic, cm-1): 28, 36, 92, 124, 144, 185, 197, 264, 335, 402, 411, 437, 467, 492, 582, 624, 632, 711, 735, 783, 843, 845, 862, 876, 927, 934, 990, 996, 997, 1008, 1019, 1024, 1047, 1067, 1078, 1102, 1131, 1142, 1173, 1192, 1197, 1199, 1245, 1271, 1317, 1324, 1352, 1384, 1406, 1434, 1480, 1496, 1537, 1629, 1654, 1689, 1746, 2917, 3137, 3145, 3153, 3175, 3178, 3179, 3183, 3190, 3198, 3209, 3239
Zero-point energy: 128.9 kcal/mol
Entropy at 298.15 K (vibrations below 60 cm^-1 counted as 60): 448.6 J/(mol K)
Rotational constants (GHz): 1.200, 0.460, 0.370

25
C12H12O
H -1.4413 2.2432 0.1690
H 0.5329 1.0349 2.6040
H -2.8177 0.4363 -0.6842
C -1.0839 1.2559 0.4320
H -0.1623 -3.3301 -1.2919
C -1.0434 -3.1037 -1.9208
H -1.4672 -0.2322 2.0163
H 3.0641 1.0089 -1.6369
H -2.6186 -1.6105 -2.1616
C -1.7525 -1.8747 -1.5682
C 0.4002 1.1221 0.4675
H -0.4442 -1.4414 0.0013
H 2.9956 0.8614 2.6415
H -2.8389 0.9424 1.7618
C 3.1921 0.9248 0.5054
H 0.6015 1.1779 -1.6672
C -1.9517 0.1304 -0.1145
O -1.3637 -3.8428 -2.8269
C 2.5138 1.0173 -0.7067
C 1.1286 1.1160 -0.7239
C -1.9525 0.4764 1.3606
C 1.0878 1.0272 1.6754
C -1.3249 -1.1184 -0.5471
H 4.2698 0.8479 0.5193
C 2.4762 0.9307 1.6959

**O=C/C=C/[C@H]1C[C@@H]1c1ccccc1, C12H12O**

Frequencies (harmonic, cm-1): 9, 38, 74, 91, 126, 148, 221, 267, 316, 388, 410, 429, 496, 545, 579, 607, 627, 710, 742, 782, 821, 854, 859, 886, 932, 940, 989, 991, 1003, 1007, 1020, 1027, 1051, 1072, 1075, 1101, 1113, 1129, 1165, 1173, 1198, 1213, 1251, 1271, 1321, 1330, 1352, 1366, 1419, 1440, 1480, 1502, 1538, 1630, 1654, 1680, 1744, 2917, 3141, 3146, 3148, 3173, 3178, 3180, 3185, 3190, 3198, 3208, 3239
Zero-point energy: 128.8 kcal/mol
Entropy at 298.15 K (vibrations below 60 cm^-1 counted as 60): 454.4 J/(mol K)
Rotational constants (GHz): 2.525, 0.306, 0.286

25
C12H12O
H 3.4401 -2.6426 -1.4802
C 2.4816 -2.1581 -1.6020
H 2.3470 -1.5899 0.4623
C -1.1791 1.9748 1.0753
H 2.3414 -2.6032 -3.6969
C 0.6304 -0.9315 -0.6411
C 0.0152 -0.9219 -1.8956
O -4.0731 2.2139 3.1207
H -3.2978 3.3705 1.6638
C 1.8641 -2.1389 -2.8457
H 0.6740 1.7243 -0.0228
C 0.6251 -1.5200 -2.9897
C 0.0231 1.2273 0.6816
C 1.8661 -1.5591 -0.5058
H -1.3718 2.8956 0.5329
H 1.7816 0.2621 1.6151
C -2.0618 1.6193 2.0215
H 0.1370 -1.5032 -3.9540
H 0.2763 0.2218 2.6439
C -0.0561 -0.2879 0.5130
H -1.0335 -0.6904 0.7509
C -3.2275 2.4600 2.2876
C 0.7032 0.2917 1.6545
H -0.9460 -0.4371 -2.0096
H -1.9594 0.7224 2.6200